# Bonds broken and formed, calculated (isolated molecules, 298.15 K, bond dissociation enthalpies in kJ/mol, from a machine-learned potential, ±2 kJ/mol)

CC(=O)NN1CCC([N+](=O)[O-])CC1 + ammonia (N) → acetamide (CC(N)=O) + NN1CCC([N+](=O)[O-])CC1
Broken: C-N in CC(=O)NN1CCC([N+](=O)[O-])CC1 320.0, N-H in ammonia (N) 448.6
Formed: C-N in acetamide (CC(N)=O) 410.2, N-H in NN1CCC([N+](=O)[O-])CC1 344.4
ΔH = 768.6 - 754.6 = 14.0 kJ/mol